Bond dissociation enthalpy by substituent, computed (isolated molecules, 298.15 K, ±2 kJ/mol)

substituent: molecule | product | bond dissociation enthalpy (kJ/mol)
- dimethylamino: CN(C)c1cc(Cl)[nH]n1 | CN(C)C1=N[N]C(Cl)=C1 + [H] | 364.2
- 4-aminophenyl: Nc1ccc(-c2cc(Cl)[nH]n2)cc1 | Nc1ccc(C2=N[N]C(Cl)=C2)cc1 + [H] | 395.2
- benzyl: Clc1cc(Cc2ccccc2)n[nH]1 | ClC1=CC(Cc2ccccc2)=N[N]1 + [H] | 426.9
- carboxy: O=C(O)c1cc(Cl)[nH]n1 | O=C(O)C1=N[N]C(Cl)=C1 + [H] | 441.9
- nitro: O=[N+]([O-])c1cc(Cl)[nH]n1 | O=[N+]([O-])C1=N[N]C(Cl)=C1 + [H] | 448.7

- H: Nc1ccc[nH]1 | Nc1c[c]c[nH]1 + [H] | 497.2
- acetyl: CC(=O)c1ccc(N)[nH]1 | CC(=O)c1[c]cc(N)[nH]1 + [H] | 497.8
- methoxy: COc1ccc(N)[nH]1 | COc1[c]cc(N)[nH]1 + [H] | 500.8
- cyano: N#Cc1ccc(N)[nH]1 | N#Cc1[c]cc(N)[nH]1 + [H] | 502.8
- acetoxy: CC(=O)Oc1ccc(N)[nH]1 | CC(=O)Oc1[c]cc(N)[nH]1 + [H] | 503.7

- mercapto: SCCCc1ccccc1 | [CH2]S + [CH2]Cc1ccccc1 | 353.5
- allyl: C=CCCCCc1ccccc1 | [CH2]CC=C + [CH2]Cc1ccccc1 | 375.9
- H: CCCc1ccccc1 | [CH3] + [CH2]Cc1ccccc1 | 376.6
- nitro: O=[N+]([O-])CCCc1ccccc1 | [CH2][N+](=O)[O-] + [CH2]Cc1ccccc1 | 386.1
- methylsulfonyl: CS(=O)(=O)CCCc1ccccc1 | [CH2]S(C)(=O)=O + [CH2]Cc1ccccc1 | 394.5